Bond lengths and angles, calculated (isolated molecules, atoms numbered as in the SMILES, hydrogens last)

C=C[C@@H](CC#N)O/C=C/F:

bond,length (Å)
C1=C2,1.330
C2-C3,1.499
C3-C4,1.531
C4-C5,1.460
C5#N6,1.156
C3-O7,1.421
O7-C8,1.360
C8=C9,1.330
C9-F10,1.348

angle,value (degrees)
C1-C2-C3,123.3
C2-C3-C4,111.6
C2-C3-O7,112.1
C4-C3-O7,103.7
C3-C4-C5,111.5
C4-C5-N6,178.6
C3-O7-C8,117.1
O7-C8-C9,127.3
C8-C9-F10,118.4

C=C[C@@H](CC#N)O/C=C\F:

bond,length (Å)
C1=C2,1.331
C2-C3,1.495
C3-C4,1.527
C4-C5,1.460
C5#N6,1.156
C3-O7,1.427
O7-C8,1.360
C8=C9,1.328
C9-F10,1.339

angle,value (degrees)
C1-C2-C3,123.2
C2-C3-C4,112.3
C2-C3-O7,111.7
C4-C3-O7,103.8
C3-C4-C5,111.4
C4-C5-N6,178.6
C3-O7-C8,114.4
O7-C8-C9,121.9
C8-C9-F10,121.9